Proton affinities, calculated (isolated molecules, 298.15 K, from a machine-learned potential, ±0.02 eV):

CP(C)C1CC1=O:

ion formed: atom; proton affinity (eV)
C[PH+](C)C1CC1=O: P; 9.632
CP(C)C1CC1=[OH+]: O; 8.337

C=Cc1csc(C(=O)OC)n1:

C=Cc1csc(C(=O)OC)[nH+]1: N; 9.524
C=Cc1csc(C(=[OH+])OC)n1: O; 8.936
C=Cc1csc(C(=O)[OH+]C)n1: O; 8.144

OC(S)Cc1ccccc1:

OC([SH2+])Cc1ccccc1: S; 8.411
[OH2+]C(S)Cc1ccccc1: O; 8.374

CN(C)c1cccc(NCC#N)c1:

C[NH+](C)c1cccc(NCC#N)c1: N; 9.863
CN(C)c1cccc([NH2+]CC#N)c1: N; 9.199
CN(C)c1cccc(NCC#[NH+])c1: N; 8.418

O=Cc1ccc(C2CC2)cc1:

[OH+]=Cc1ccc(C2CC2)cc1: O; 9.005

OCCCCc1ccncc1:

OCCCCc1cc[nH+]cc1: N; 10.069
[OH2+]CCCCc1ccncc1: O; 8.529